Reaction energies, computed (isolated molecules, 298.15 K, ±3 kJ/mol):

reaction                                                                                                                        type                                                   reaction enthalpy (kJ/mol)  ΔG (kJ/mol)
CC(N)(O)CCO → CC(N)=CCO + water (O)                                                                                             loss of water                                          52.1                        2.0
CC(N)(O)CCO → CC(N)(O)CC=O + hydrogen ([H][H])                                                                                  loss of hydrogen from the alcohol                      69.6                        33.3
CC(N)(O)CCO + chlorine (ClCl) → NC(O)(CCl)CCO + hydrogen chloride (Cl)                                                          chlorination of a saturated carbon                     -119.4                      -116.8
CC(N)(O)CCO + methane (C) → CCC(C)(N)O + methanol (CO)                                                                          exchange of groups with methane                        34.4                        23.7
1-dimethylaminonaphthalene (CN(C)c1cccc2ccccc12) + nitric acid (O[N+](=O)[O-]) → CN(C)c1cc([N+](=O)[O-])cc2ccccc12 + water (O)  nitration of the aromatic ring with nitric acid        -132.3                      -126.7
1-dimethylaminonaphthalene (CN(C)c1cccc2ccccc12) + nitric acid (O[N+](=O)[O-]) → CN(C)c1cccc2c([N+](=O)[O-])cccc12 + water (O)  nitration of the aromatic ring with nitric acid        -113.6                      -107.7
1-dimethylaminonaphthalene (CN(C)c1cccc2ccccc12) + chlorine (ClCl) → CN(C)c1cccc2cc(Cl)ccc12 + hydrogen chloride (Cl)           chlorination of the aromatic ring                      -124.4                      -122.7
1-dimethylaminonaphthalene (CN(C)c1cccc2ccccc12) + chlorine (ClCl) → CN(CCl)c1cccc2ccccc12 + hydrogen chloride (Cl)             chlorination of a saturated carbon                     -140.4                      -138.6
carboxymethylcyclohexane (O=C(O)CC1CCCCC1) + methane (C) → acetic acid (CC(=O)O) + methylcyclohexane (CC1CCCCC1)                exchange of groups with methane                        11.0                        0.4
carboxymethylcyclohexane (O=C(O)CC1CCCCC1) + chlorine (ClCl) → O=C(O)CC1CCCC(Cl)C1 + hydrogen chloride (Cl)                     chlorination of a saturated carbon                     -131.0                      -128.3
carboxymethylcyclohexane (O=C(O)CC1CCCCC1) + methane (C) → ethylcyclohexane (CCC1CCCCC1) + formic acid (O=CO)                   exchange of groups with methane                        44.6                        36.4
carboxymethylcyclohexane (O=C(O)CC1CCCCC1) + methanol (CO) → COC(=O)CC1CCCCC1 + water (O)                                       esterification with methanol                           -20.3                       -14.8
CC(=O)C(C)CCCl + chlorine (ClCl) → CC(=O)C(C)C(Cl)CCl + hydrogen chloride (Cl)                                                  chlorination of a saturated carbon                     -120.9                      -117.3
CC(=O)C(C)CCCl → C=CC(C)C(C)=O + hydrogen chloride (Cl)                                                                         loss of hydrogen chloride                              66.4                        20.5
CC(=O)C(C)CCCl + hydrogen ([H][H]) → CC(O)C(C)CCCl                                                                              hydrogenation of the C=O bond                          -50.6                       -11.3
CC(=O)C(C)CCCl + water (O) → CC(CCCl)C(C)(O)O                                                                                   hydration of the carbonyl group                        -16.2                       36.4
O=CN(Cc1ccc(F)cc1)CC1CO1 + chlorine (ClCl) → O=CN(Cc1ccc(F)c(Cl)c1)CC1CO1 + hydrogen chloride (Cl)                              chlorination of the aromatic ring                      -111.3                      -107.9
O=CN(Cc1ccc(F)cc1)CC1CO1 + water (O) → O=CN(Cc1ccc(F)cc1)CC(O)CO                                                                opening of the epoxide with water                      -99.9                       -51.2
O=CN(Cc1ccc(F)cc1)CC1CO1 + methane (C) → methyloxirane (CC1CO1) + CN(C=O)Cc1ccc(F)cc1                                           exchange of groups with methane                        18.1                        6.8
O=CN(Cc1ccc(F)cc1)CC1CO1 + hydrogen peroxide (OO) → O=C(O)N(Cc1ccc(F)cc1)CC1CO1 + water (O)                                     oxidation of the C(=O)-H group with hydrogen peroxide  -342.8                      -336.6
COC(=O)C=CC1CC1c1ccccc1 + hydrogen bromide (Br) → COC(=O)C(Br)CC1CC1c1ccccc1                                                    addition of hydrogen bromide to the C=C bond           -48.5                       -1.1
COC(=O)C=CC1CC1c1ccccc1 + chlorine (ClCl) → COC(=O)C=CC1C(Cl)C1c1ccccc1 + hydrogen chloride (Cl)                                chlorination of a saturated carbon                     -112.2                      -110.0
COC(=O)C=CC1CC1c1ccccc1 + hydrogen ([H][H]) → COC(=O)C=CC(C)Cc1ccccc1                                                           opening of the three-membered ring with hydrogen       -143.1                      -110.0
COC(=O)C=CC1CC1c1ccccc1 + hydrogen bromide (Br) → COC(=O)CC(Br)C1CC1c1ccccc1                                                    addition of hydrogen bromide to the C=C bond           -63.5                       -16.7